**Calculated geometry (isolated molecules, Å, at the energy minimum)**

**C[C@@H]1C[C@@H](NN)[C@]2(CN[Si](C)(C)C)NCC[C@H]2[C@@H]1B(O)O, C13H31BN4O2Si**

Rotational constants (GHz): 0.401, 0.181, 0.156

52
C13H31BN4O2Si
H -3.783 -2.599 0.614
C 0.036 -1.449 -2.652
C 2.297 -0.790 3.686
H -0.694 -1.349 4.932
C -0.838 -1.893 -1.468
N -3.462 -2.006 -0.138
H 2.954 -0.615 2.831
H -0.689 1.100 -2.292
H 2.138 -1.867 3.765
H 1.261 0.509 0.784
N -0.163 -0.320 2.042
H -0.201 -0.955 -4.763
H 2.842 -1.378 -3.738
C -0.460 -0.284 4.905
C -0.819 -1.158 -3.887
H 1.643 2.202 2.535
H -4.229 -1.393 -0.398
C -0.367 2.703 -0.238
O 1.474 1.441 -4.138
H -0.980 3.421 -0.783
H 0.954 2.807 -1.989
H 0.871 -1.151 0.398
C -1.568 -0.744 -0.774
C -0.568 0.326 -0.333
Si 0.673 0.117 3.481
H 0.044 3.215 0.634
H -1.450 -2.016 -4.118
H -2.702 -0.421 0.846
H -0.228 -2.409 -0.725
B 1.745 0.234 -3.569
C 0.122 0.828 -1.607
H -2.238 -0.251 -1.494
H -0.846 -1.065 2.069
H 2.829 -0.462 4.581
C 1.044 1.947 3.412
H 1.706 -0.615 -1.567
H 1.669 1.984 -0.608
H 0.125 2.533 3.370
H 0.006 -0.026 5.858
C 0.435 -0.203 0.719
H -1.472 -0.299 -3.740
C 0.737 2.147 -1.154
H 2.006 1.585 -4.925
H -1.579 -2.614 -1.813
H 1.607 2.266 4.292
C 0.961 -0.247 -2.286
N -2.354 -1.241 0.357
H -1.398 0.267 4.830
N -1.211 1.546 0.165
H 0.678 -2.298 -2.906
O 2.696 -0.542 -4.182
H -1.251 1.485 1.176

**C[C@@H]1C[C@@H](NN)CC[C@H]1CNC(=O)CC#C[C@@H]1CC[C@@H](P(C)C)C1, C19H34N3OP**

Rotational constants (GHz): 0.239, 0.183, 0.126

58
C19H34N3OP
C 1.476 -1.478 1.894
C -2.975 0.112 2.812
H -0.227 -1.006 3.933
H -2.033 0.247 -2.391
H 3.140 0.492 1.640
H -1.811 -0.980 -3.635
C 0.780 0.443 -4.196
C 0.569 2.589 1.060
C 2.476 -1.158 -2.679
H 1.463 3.139 -1.599
C -4.018 -0.275 1.766
H 0.156 2.796 3.168
H -1.585 -3.488 -2.621
H 2.514 2.686 1.917
H 2.172 -1.494 2.735
H -0.198 0.636 -4.635
C 1.057 -0.048 1.579
H 3.271 -1.173 -3.424
H 0.074 2.126 0.204
H 2.553 -0.242 -2.091
C -0.052 2.086 2.365
N 2.799 2.841 -0.092
H 2.470 0.406 0.020
C -1.725 -0.782 -2.563
C -1.691 -2.997 -1.652
H 0.424 3.669 0.972
C -0.628 -0.088 3.505
H -1.042 0.508 4.317
H 0.093 -0.230 -1.471
C -2.624 -1.790 -1.819
H 2.799 3.849 0.021
C 0.467 0.694 2.783
H 0.631 -2.120 2.149
C -3.504 -0.830 0.517
C -0.279 -1.059 -2.079
H -0.379 -2.122 -0.182
H -3.504 -2.042 -2.412
H 1.980 -1.923 1.036
C -3.084 -1.270 -0.528
C 2.055 2.251 1.023
H 2.923 2.557 -2.050
N -1.740 -0.406 2.632
O -3.288 0.827 3.748
H 1.283 0.816 3.506
H -4.601 0.624 1.574
H -4.691 -0.986 2.248
H 2.617 -2.020 -2.027
N 2.201 2.490 -1.346
P 0.849 -1.268 -3.526
H 0.482 -3.028 -1.414
H -2.061 -3.724 -0.932
H 0.292 -0.078 0.795
H -1.582 -0.931 1.787
H 1.526 0.552 -4.983
H 0.977 1.175 -3.411
C -0.364 -2.360 -1.247
H -1.138 2.052 2.260
C 2.259 0.732 1.038

**C[C@@H]1C[C@@H](NNC(N)=O)C[C@@H]1CC(O)O, C9H19N3O3**

Rotational constants (GHz): 0.822, 0.353, 0.275

34
C9H19N3O3
O -1.127 -1.423 -4.347
N -0.810 -2.369 -2.316
C 0.163 0.420 0.285
O -1.626 2.753 0.873
H -2.706 0.063 -3.123
H -0.482 -2.363 1.471
H -0.414 -0.182 2.295
H 1.972 -0.294 -0.661
H 2.568 -0.115 1.624
H 0.445 2.297 -0.726
H -0.252 2.328 2.235
C 0.566 1.884 0.280
C 0.515 -1.851 -0.386
C 0.420 -1.840 1.150
H -0.040 -2.874 -2.732
H -0.904 0.362 0.065
H 1.717 1.039 2.649
N -2.090 -0.449 -2.521
C 0.407 -0.357 1.597
C -0.263 2.732 1.221
H 1.257 -2.573 -0.745
H 1.875 -0.640 3.154
H 1.267 -2.366 1.591
H -2.378 -0.636 -1.577
H -0.248 4.575 1.776
H -1.133 -3.048 -0.506
O 0.286 4.026 1.197
C 1.715 0.009 2.293
N -0.811 -2.186 -0.928
C 0.891 -0.421 -0.759
H 0.619 -0.165 -1.782
H -1.681 3.061 -0.036
C -1.337 -1.400 -3.149
H 1.618 2.004 0.540

**C[C@@H]1C[C@H](C(F)F)[C@H](CO)[C@H](NO)C1, C9H17F2NO2**

Rotational constants (GHz): 0.786, 0.551, 0.370

31
C9H17F2NO2
H 1.754 -0.648 0.404
H -1.535 1.531 0.144
C -0.444 -1.392 -1.369
C -2.811 -0.108 0.013
O 0.032 -1.695 -2.679
H 0.246 -1.887 -0.689
C -0.527 0.111 -1.094
H -0.993 0.566 -1.974
H -0.453 -1.153 -3.305
C 0.829 0.807 -0.889
F -3.607 0.484 0.946
H 1.840 -1.149 -2.540
H 1.430 -0.833 2.912
H 2.205 0.742 3.072
C 0.591 0.687 1.629
H -1.426 -1.852 -1.242
C -0.763 0.010 1.436
H -2.890 -1.185 0.160
C -1.410 0.443 0.122
H 0.615 0.465 3.786
F -3.351 0.184 -1.204
N 1.685 0.665 -2.069
H 2.431 1.346 -1.993
C 1.491 0.411 0.429
H 2.432 0.957 0.532
H 0.412 1.768 1.682
H 0.611 1.882 -0.851
C 1.247 0.242 2.927
O 2.407 -0.575 -2.007
H -0.625 -1.077 1.443
H -1.424 0.253 2.270

**C[C@@H]1C[C@H](NO)[C@@H](CO)[C@@H](C(F)F)C1, C9H17F2NO2**

Rotational constants (GHz): 0.773, 0.603, 0.376

31
C9H17F2NO2
C -1.144 -1.333 -0.399
C -0.890 -0.704 0.974
H 0.561 1.014 -2.265
H 0.397 1.418 2.563
F -3.206 -0.286 1.144
C 0.442 0.259 -1.482
H 1.181 -0.523 -1.674
H -2.143 -1.765 -0.433
C 0.750 0.886 -0.126
H -1.970 1.209 0.743
O 3.059 0.393 -0.307
H 0.600 -0.219 3.170
H 1.203 -0.950 0.845
H 3.331 0.135 0.582
H -0.433 -2.153 -0.531
C 0.908 0.469 2.386
F -1.912 0.631 2.638
H -1.070 -0.316 -3.711
C -0.957 -0.344 -1.547
H -2.211 -1.425 -2.946
H 2.525 1.394 1.961
C -1.983 0.286 1.321
C -1.201 -1.018 -2.888
H 2.252 2.065 -0.826
O 2.314 0.642 2.529
H -0.960 -1.482 1.739
H -0.497 -1.839 -3.033
N 2.111 1.440 -0.040
C 0.528 -0.107 1.021
H -1.690 0.464 -1.436
H 0.105 1.759 0.028